## Electron affinities of radicals, computed (isolated molecules, 298.15 K, ±0.6 kcal/mol)

radical	anion	electron affinity (kcal/mol)
CC(C)c1cccc([N]C(=O)CF)c1	CC(C)c1cccc([N-]C(=O)CF)c1	67.9
CC(C)c1cccc(NC(=O)[CH]F)c1	CC(C)c1cccc(NC(=O)[CH-]F)c1	41.8
CC(C)c1cccc([N]C(=O)CN(C)C)c1	CC(C)c1cccc([N-]C(=O)CN(C)C)c1	63.9
CC(C)c1cccc(NC(=O)[CH]N(C)C)c1	CC(C)c1cccc(NC(=O)[CH-]N(C)C)c1	37.4
CC(C)c1cccc([N]C(=O)CO)c1	CC(C)c1cccc([N-]C(=O)CO)c1	70.0
CC(C)c1cccc(NC(=O)[CH]O)c1	CC(C)c1cccc(NC(=O)[CH-]O)c1	32.6
CC(C)c1cccc(NC(=O)C[O])c1	CC(C)c1cccc(NC(=O)C[O-])c1	67.9